# Calculated reaction energies (isolated molecules, 298.15 K, ±2 to 5 kJ/mol)

reaction	type	ΔH (kJ/mol)
CCN1CCOC(C(C)(C)C)C1 + chlorine (ClCl) → CCN1CC(C(C)(C)C)OCC1Cl + hydrogen chloride (Cl)	chlorination of a saturated carbon	-129.2
CCN1CCOC(C(C)(C)C)C1 + methane (C) → ethane (CC) + CN1CCOC(C(C)(C)C)C1	exchange of groups with methane	14.6
CCN1CCOC(C(C)(C)C)C1 + methane (C) → isobutane (CC(C)C) + CCN1CCOC(C)C1	exchange of groups with methane	13.9
CCN1CCOC(C(C)(C)C)C1 + chlorine (ClCl) → CCN1CCOC(C(C)(C)CCl)C1 + hydrogen chloride (Cl)	chlorination of a saturated carbon	-118.8
C#Cc1ccc2cccc(C(F)(F)F)c2c1 + methane (C) → acetylene (C#C) + Cc1ccc2cccc(C(F)(F)F)c2c1	exchange of groups with methane	29.9
C#Cc1ccc2cccc(C(F)(F)F)c2c1 + chlorine (ClCl) → C#Cc1cc(Cl)c2cccc(C(F)(F)F)c2c1 + hydrogen chloride (Cl)	chlorination of the aromatic ring	-118.2
C#Cc1ccc2cccc(C(F)(F)F)c2c1 + methane (C) → C#Cc1ccc2cccc(C)c2c1 + fluoroform (FC(F)F)	exchange of groups with methane	15.2
C#Cc1ccc2cccc(C(F)(F)F)c2c1 + chlorine (ClCl) → C#Cc1ccc2cc(Cl)cc(C(F)(F)F)c2c1 + hydrogen chloride (Cl)	chlorination of the aromatic ring	-118.9
NNC1CCCC1C(=O)O + chlorine (ClCl) → NNC1(Cl)CCCC1C(=O)O + hydrogen chloride (Cl)	chlorination of a saturated carbon	-152.1
NNC1CCCC1C(=O)O + methane (C) → CC1CCCC1NN + formic acid (O=CO)	exchange of groups with methane	45.8
NNC1CCCC1C(=O)O + chlorine (ClCl) → NNC1CC(Cl)CC1C(=O)O + hydrogen chloride (Cl)	chlorination of a saturated carbon	-133.2
NNC1CCCC1C(=O)O + methylamine (CN) → CNC(=O)C1CCCC1NN + water (O)	condensation of the acid with methylamine	-35.5
CC(=O)NCC(C(=O)NCC#N)C(C)C + chlorine (ClCl) → CC(=O)NC(Cl)C(C(=O)NCC#N)C(C)C + hydrogen chloride (Cl)	chlorination of a saturated carbon	-114.3
CC(=O)NCC(C(=O)NCC#N)C(C)C + water (O) → CC(=O)NCC(C(=O)NCC(N)=O)C(C)C	addition of water to the C≡N bond	-88.2
CC(=O)NCC(C(=O)NCC#N)C(C)C + chlorine (ClCl) → CC(=O)NCC(C(=O)NCC#N)C(C)CCl + hydrogen chloride (Cl)	chlorination of a saturated carbon	-107.8
CC(=O)NCC(C(=O)NCC#N)C(C)C + methane (C) → acetonitrile (CC#N) + CNC(=O)C(CNC(C)=O)C(C)C	exchange of groups with methane	7.5
C#CCNC(=S)NCC(=O)O → C#CCNC(=S)NC + carbon dioxide (O=C=O)	loss of carbon dioxide	-26.2
C#CCNC(=S)NCC(=O)O + methane (C) → C#CCNC(=S)NC + acetic acid (CC(=O)O)	exchange of groups with methane	11.8
C#CCNC(=S)NCC(=O)O + methane (C) → C#CCNC(=S)NCC + formic acid (O=CO)	exchange of groups with methane	35.2
C#CCNC(=S)NCC(=O)O + methylamine (CN) → C#CCNC(=S)NCC(=O)NC + water (O)	condensation of the acid with methylamine	-34.3
c1coc(-c2ccno2)c1 + nitric acid (O[N+](=O)[O-]) → O=[N+]([O-])c1cc(-c2ccco2)on1 + water (O)	nitration of the aromatic ring with nitric acid	-89.8
c1coc(-c2ccno2)c1 + chlorine (ClCl) → Clc1ccoc1-c1ccno1 + hydrogen chloride (Cl)	chlorination of the aromatic ring	-104.0
c1coc(-c2ccno2)c1 + chlorine (ClCl) → Clc1cc(-c2ccco2)on1 + hydrogen chloride (Cl)	chlorination of the aromatic ring	-109.5
c1coc(-c2ccno2)c1 + nitric acid (O[N+](=O)[O-]) → O=[N+]([O-])c1coc(-c2ccno2)c1 + water (O)	nitration of the aromatic ring with nitric acid	-107.0
O=C(NCCc1ccccc1)c1cccc(O)c1 + chlorine (ClCl) → O=C(NC(Cl)Cc1ccccc1)c1cccc(O)c1 + hydrogen chloride (Cl)	chlorination of a saturated carbon	-127.2
O=C(NCCc1ccccc1)c1cccc(O)c1 + water (O) → NCCc1ccccc1 + O=C(O)c1cccc(O)c1	hydrolysis of the C(=O)-N bond	29.2
O=C(NCCc1ccccc1)c1cccc(O)c1 + nitric acid (O[N+](=O)[O-]) → O=C(NCCc1cccc([N+](=O)[O-])c1)c1cccc(O)c1 + water (O)	nitration of the aromatic ring with nitric acid	-125.7
O=C(NCCc1ccccc1)c1cccc(O)c1 + chlorine (ClCl) → O=C(NCCc1ccccc1)c1cccc(O)c1Cl + hydrogen chloride (Cl)	chlorination of the aromatic ring	-114.8
COC(=O)C(C)CO + water (O) → CC(CO)C(=O)O + methanol (CO)	hydrolysis of the C(=O)-O bond	21.1
COC(=O)C(C)CO → C=C(C)C(=O)OC + water (O)	loss of water	34.7
COC(=O)C(C)CO + methane (C) → ethane (CC) + COC(=O)CCO	exchange of groups with methane	14.8
COC(=O)C(C)CO + chlorine (ClCl) → COC(=O)C(CO)CCl + hydrogen chloride (Cl)	chlorination of a saturated carbon	-114.9
CSCS(=O)(=O)NCC1CC1 + chlorine (ClCl) → CSCS(=O)(=O)NCC1CC1Cl + hydrogen chloride (Cl)	chlorination of a saturated carbon	-111.9
CSCS(=O)(=O)NCC1CC1 + hydrogen ([H][H]) → CCCCNS(=O)(=O)CSC	opening of the three-membered ring with hydrogen	-146.7
CSCS(=O)(=O)NCC1CC1 + hydrogen ([H][H]) → CSCS(=O)(=O)NCC(C)C	opening of the three-membered ring with hydrogen	-156.8
CSCS(=O)(=O)NCC1CC1 + methane (C) → methylcyclopropane (CC1CC1) + CNS(=O)(=O)CSC	exchange of groups with methane	22.6
C=CC1CN(OC(C)=O)CCO1 + hydrogen chloride (Cl) → CC(=O)ON1CCOC(CCCl)C1	addition of hydrogen chloride to the C=C bond	-66.4
C=CC1CN(OC(C)=O)CCO1 + chlorine (ClCl) → C=CC1CN(OC(C)=O)CC(Cl)O1 + hydrogen chloride (Cl)	chlorination of a saturated carbon	-133.1
C=CC1CN(OC(C)=O)CCO1 + hydrogen ([H][H]) → CCC1CN(OC(C)=O)CCO1	hydrogenation of the C=C bond	-132.8
C=CC1CN(OC(C)=O)CCO1 + hydrogen chloride (Cl) → CC(=O)ON1CCOC(C(C)Cl)C1	addition of hydrogen chloride to the C=C bond	-75.5
COB(OC#N)c1occ(C(C)(C)C)c1C#N + methane (C) → isobutane (CC(C)C) + COB(OC#N)c1occ(C)c1C#N	exchange of groups with methane	19.9
COB(OC#N)c1occ(C(C)(C)C)c1C#N + nitric acid (O[N+](=O)[O-]) → COB(OC#N)c1oc([N+](=O)[O-])c(C(C)(C)C)c1C#N + water (O)	nitration of the aromatic ring with nitric acid	-70.4
COB(OC#N)c1occ(C(C)(C)C)c1C#N + chlorine (ClCl) → CC(C)(C)c1coc(B(OC#N)OCCl)c1C#N + hydrogen chloride (Cl)	chlorination of a saturated carbon	-119.0
COB(OC#N)c1occ(C(C)(C)C)c1C#N + chlorine (ClCl) → COB(OC#N)c1oc(Cl)c(C(C)(C)C)c1C#N + hydrogen chloride (Cl)	chlorination of the aromatic ring	-96.6
C=CC(OCC=CCF)C(=C)C + chlorine (ClCl) → C=CC(OCC=CCF)C(=C)CCl + hydrogen chloride (Cl)	chlorination of a saturated carbon	-113.0
C=CC(OCC=CCF)C(=C)C + hydrogen bromide (Br) → C=C(C)C(OCC=CCF)C(C)Br	addition of hydrogen bromide to the C=C bond	-76.7
C=CC(OCC=CCF)C(=C)C + hydrogen ([H][H]) → C=CC(OCC=CCF)C(C)C	hydrogenation of the C=C bond	-121.3
C=CC(OCC=CCF)C(=C)C + water (O) → C=CC(OCCC(O)CF)C(=C)C	addition of water to the C=C bond	-48.6